**Calculated geometry and vibrations (gas phase, Å, at the energy minimum)**

C=CN1CCC(C(C)=O)CC1, C9H15NO

Harmonic vibrations (cm^-1): 33, 63, 109, 135, 159, 209, 241, 273, 294, 319, 379, 439, 474, 500, 562, 590, 630, 712, 775, 819, 826, 828, 913, 948, 976, 991, 992, 1003, 1031, 1064, 1085, 1138, 1144, 1180, 1193, 1201, 1249, 1290, 1306, 1314, 1333, 1339, 1375, 1381, 1390, 1392, 1416, 1431, 1467, 1476, 1479, 1487, 1495, 1500, 1510, 1680, 1767, 2937, 2941, 2993, 3038, 3046, 3060, 3088, 3094, 3095, 3111, 3117, 3163, 3163, 3178, 3265
Zero-point energy: 602 kJ/mol
Entropy at 298.15 K (vibrations below 60 cm^-1 counted as 60): 436.2 J/(mol K)
Rotational constants (GHz): 2.918, 0.570, 0.500

26
C=CN1CCC(C(C)=O)CC1 C9H15NO
C -2.6802 -0.3193 -2.7901
C -1.8306 -1.1164 -2.1282
N -0.8287 -0.7418 -1.2422
C -0.7871 0.6575 -0.8717
C 0.5026 0.9925 -0.1390
C 0.7070 0.0724 1.0678
C 2.0023 0.3916 1.7909
C 2.1548 1.7885 2.3419
O 2.8819 -0.4326 1.9140
C 0.6455 -1.3767 0.6149
C -0.6581 -1.6469 -0.1125
H -3.3605 -0.7572 -3.5027
H -2.7100 0.7510 -2.6601
H -1.8715 -2.1872 -2.2884
H -0.8517 1.2527 -1.7809
H -1.6540 0.9181 -0.2431
H 0.4709 2.0391 0.1653
H 1.3438 0.8687 -0.8252
H -0.1075 0.2678 1.7778
H 1.2462 2.1108 2.8493
H 2.3355 2.4850 1.5226
H 2.9996 1.8194 3.0227
H 1.4870 -1.5798 -0.0482
H 0.7391 -2.0463 1.4693
H -0.6759 -2.6673 -0.4935
H -1.5005 -1.5434 0.5894

C=CN1CCC(C)CC1, C8H15N

Harmonic vibrations (cm^-1): 77, 154, 217, 219, 239, 269, 315, 334, 374, 440, 483, 540, 612, 713, 774, 818, 822, 827, 920, 967, 984, 991, 1002, 1013, 1035, 1083, 1121, 1160, 1168, 1186, 1214, 1256, 1293, 1303, 1324, 1339, 1345, 1376, 1389, 1395, 1413, 1414, 1430, 1467, 1479, 1492, 1501, 1504, 1507, 1511, 1680, 2939, 2942, 2998, 3025, 3026, 3030, 3076, 3079, 3082, 3091, 3102, 3108, 3160, 3178, 3266
Zero-point energy: 578 kJ/mol
Entropy at 298.15 K (vibrations below 60 cm^-1 counted as 60): 384.8 J/(mol K)
Rotational constants (GHz): 4.055, 0.971, 0.823

24
C=CN1CCC(C)CC1 C8H15N
C 0.8622 -3.3566 0.8506
C -0.1394 -2.6133 0.3600
N -0.2136 -1.2299 0.2826
C 0.9879 -0.4952 0.6285
C 0.6950 0.9893 0.7718
C 0.0253 1.5627 -0.4705
C -0.3008 3.0372 -0.3001
C -1.2207 0.7408 -0.7769
C -0.8814 -0.7320 -0.9131
H 0.7391 -4.4263 0.9071
H 1.7875 -2.9372 1.2128
H -1.0335 -3.1035 -0.0074
H 1.7693 -0.6561 -0.1315
H 1.3652 -0.8891 1.5710
H 1.6269 1.5192 0.9797
H 0.0348 1.1387 1.6307
H 0.7186 1.4495 -1.3124
H 0.5986 3.6192 -0.0982
H -0.9873 3.1803 0.5362
H -0.7735 3.4428 -1.1948
H -1.6902 1.0905 -1.6986
H -1.9437 0.8697 0.0334
H -1.7845 -1.3235 -1.0633
H -0.2418 -0.8772 -1.7977

C=CN1CCC(S(C)(=O)=O)CC1, C8H15NO2S

Harmonic vibrations (cm^-1): 47, 59, 129, 138, 198, 201, 229, 243, 251, 289, 320, 341, 411, 426, 470, 479, 506, 542, 596, 706, 719, 776, 834, 834, 847, 909, 958, 971, 973, 989, 1000, 1009, 1053, 1082, 1127, 1139, 1164, 1181, 1195, 1237, 1273, 1305, 1306, 1320, 1335, 1352, 1366, 1374, 1383, 1388, 1397, 1428, 1463, 1464, 1467, 1485, 1498, 1502, 1512, 1683, 2950, 2952, 3025, 3047, 3051, 3066, 3091, 3101, 3115, 3118, 3163, 3168, 3178, 3182, 3266
Zero-point energy: 606 kJ/mol
Entropy at 298.15 K (vibrations below 60 cm^-1 counted as 60): 456.0 J/(mol K)
Rotational constants (GHz): 2.177, 0.417, 0.388

27
C=CN1CCC(S(C)(=O)=O)CC1 C8H15NO2S
C -2.8300 -2.0760 -1.9215
C -1.6512 -1.4737 -2.1209
N -0.8956 -0.7545 -1.1998
C 0.5419 -0.9539 -1.3306
C 1.3137 0.0997 -0.5530
C 0.8663 0.0677 0.9012
S 1.7920 1.1841 1.9395
C 1.4212 2.8087 1.3485
O 1.2637 1.0753 3.2695
O 3.1859 0.9426 1.6976
C -0.6382 0.2658 1.0107
C -1.3613 -0.7797 0.1734
H -3.3263 -2.5397 -2.7587
H -3.3245 -2.1108 -0.9635
H -1.2014 -1.4971 -3.1064
H 0.8296 -1.9537 -0.9713
H 0.7963 -0.9003 -2.3884
H 1.1037 1.0793 -0.9874
H 2.3839 -0.0878 -0.6236
H 1.1419 -0.8960 1.3451
H 1.7326 2.9049 0.3127
H 0.3625 3.0142 1.4737
H 2.0087 3.4732 1.9781
H -0.9088 1.2545 0.6344
H -0.9548 0.1967 2.0503
H -2.4282 -0.5645 0.1756
H -1.2237 -1.7788 0.6149